# Computed enthalpies of homolysis (gas phase, 298.15 K, some bonds left out, from a machine-learned potential, ±0.5 kcal/mol)

## COCC(C)O

bond	radicals formed	enthalpy of homolysis (kcal/mol)
C-O	methyl radical ([CH3]) + CC(O)C[O]	84.1
C-O	methoxy radical (C[O]) + [CH2]C(C)O	88.1
C-C	[CH2]OC + C[CH]O	85.2
C-C	COC[CH]O + methyl radical ([CH3])	87.5
C-O	C[CH]COC + hydroxyl radical ([OH])	98.0
C-H	[CH2]OCC(C)O + hydrogen atom ([H])	96.6
C-H	CO[CH]C(C)O + hydrogen atom ([H])	96.4
C-H	COC[C](C)O + hydrogen atom ([H])	94.1
C-H	[CH2]C(O)COC + hydrogen atom ([H])	102.8
O-H	COCC(C)[O] + hydrogen atom ([H])	107.4

## c1ccc2c(c1)NCN2

bond	radicals formed	enthalpy of homolysis (kcal/mol)
C-H	[c]1ccc2c(c1)NCN2 + hydrogen atom ([H])	113.1
C-H	[c]1cccc2c1NCN2 + hydrogen atom ([H])	113.6
N-H	c1ccc2c(c1)[N]CN2 + hydrogen atom ([H])	76.0
C-H	[CH]1Nc2ccccc2N1 + hydrogen atom ([H])	84.7

## NC=CCOO

bond	radicals formed	enthalpy of homolysis (kcal/mol)
C-N	amino radical ([NH2]) + [CH]=CCOO	105.0
C-O	[CH2]C=CN + [O]O	54.8
O-O	NC=CC[O] + hydroxyl radical ([OH])	44.4
N-H	[NH]C=CCOO + hydrogen atom ([H])	90.6
C-H	N[C]=CCOO + hydrogen atom ([H])	107.4
C-H	NC=[C]COO + hydrogen atom ([H])	112.1
O-H	NC=CCO[O] + hydrogen atom ([H])	85.0

## CN(C)C1CCCN1

bond	radicals formed	enthalpy of homolysis (kcal/mol)
C-N	methyl radical ([CH3]) + C[N]C1CCCN1	77.1
C-N	C[N]C + [CH]1CCCN1	73.9
C-H	[CH2]N(C)C1CCCN1 + hydrogen atom ([H])	91.7
C-H	CN(C)[C]1CCCN1 + hydrogen atom ([H])	89.4
C-H	CN(C)C1[CH]CCN1 + hydrogen atom ([H])	98.7
C-H	CN(C)C1C[CH]CN1 + hydrogen atom ([H])	97.4
C-H	CN(C)C1CC[CH]N1 + hydrogen atom ([H])	91.1
N-H	CN(C)C1CCC[N]1 + hydrogen atom ([H])	93.3

## CS(=O)C(=S)C[N+](=O)[O-]

bond	radicals formed	enthalpy of homolysis (kcal/mol)
C-S	methyl radical ([CH3]) + O=[S]C(=S)C[N+](=O)[O-]	49.7
C-S	C[S]=O + O=[N+]([O-])C[C]=S	47.2
C-C	CS(=O)[C]=S + [CH2][N+](=O)[O-]	81.7
C-H	[CH2]S(=O)C(=S)C[N+](=O)[O-] + hydrogen atom ([H])	102.8
C-H	CS(=O)C(=S)[CH][N+](=O)[O-] + hydrogen atom ([H])	85.3
C-N	[CH2]C(=S)S(C)=O + O=[N+][O-]	36.9

## CC(CCO)S(C)(=O)=O

bond	radicals formed	enthalpy of homolysis (kcal/mol)
C-C	methyl radical ([CH3]) + CS(=O)(=O)[CH]CCO	89.3
C-C	C[CH]S(C)(=O)=O + [CH2]CO	91.8
C-C	[CH2]C(C)S(C)(=O)=O + [CH2]O	87.5
C-O	[CH2]CC(C)S(C)(=O)=O + hydroxyl radical ([OH])	96.4
C-S	C[CH]CCO + C[S](=O)=O	73.1
C-S	CC(CCO)[S](=O)=O + methyl radical ([CH3])	70.9
C-H	[CH2]C(CCO)S(C)(=O)=O + hydrogen atom ([H])	101.1
C-H	C[C](CCO)S(C)(=O)=O + hydrogen atom ([H])	96.0
C-H	CC([CH]CO)S(C)(=O)=O + hydrogen atom ([H])	97.1
C-H	CC(C[CH]O)S(C)(=O)=O + hydrogen atom ([H])	96.6
O-H	CC(CC[O])S(C)(=O)=O + hydrogen atom ([H])	107.2
C-H	[CH2]S(=O)(=O)C(C)CCO + hydrogen atom ([H])	104.6